## Calculated electron affinities of radicals (gas phase, 298.15 K, ±0.5 kcal/mol)

radical: anion | electron affinity (kcal/mol)
[CH2]S(=O)(=O)CC=NCc1ccccc1: [CH2-]S(=O)(=O)CC=NCc1ccccc1 | 56.4
[CH2]S(=O)(=O)CC=NCF: [CH2-]S(=O)(=O)CC=NCF | 56.9
[CH2]S(=O)(=O)CC=NCCl: [CH2-]S(=O)(=O)CC=NCCl | 60.1
[CH2]S(=O)(=O)CC=NCS(C)(=O)=O: [CH2-]S(=O)(=O)CC=NCS(C)(=O)=O | 61.4
CS(=O)(=O)[CH]N=CCS(C)(=O)=O: CS(=O)(=O)[CH-]N=CCS(C)(=O)=O | 63.5
[CH2]S(=O)(=O)CN=CCS(C)(=O)=O: [CH2-]S(=O)(=O)CN=CCS(C)(=O)=O | 64.1
CS(=O)(=O)[CH]C=NCc1ccccc1: CS(=O)(=O)[CH-]C=NCc1ccccc1 | 66.1
CS(=O)(=O)[CH]C=NCF: CS(=O)(=O)[CH-]C=NCF | 67.7
CS(=O)(=O)[CH]C=NCS(C)(=O)=O: CS(=O)(=O)[CH-]C=NCS(C)(=O)=O | 74.8